**Heats of reaction (computed, gas phase, 298.15 K, machine-learned potential, ±3 kJ/mol)**

reaction: type; ΔH (kJ/mol)
- CCOc1ccc[nH]1 + ClCl (chlorine) → ClCCOc1ccc[nH]1 + Cl (hydrogen chloride): chlorination of a saturated carbon; -111.7
- CCOc1cccnc1 + ClCl (chlorine) → ClCCOc1cccnc1 + Cl (hydrogen chloride): chlorination of a saturated carbon; -111.6
- CCOc1ccco1 + ClCl (chlorine) → CC(Cl)Oc1ccco1 + Cl (hydrogen chloride): chlorination of a saturated carbon; -131.5
- CCOc1cccs1 + ClCl (chlorine) → CCOc1cc(Cl)cs1 + Cl (hydrogen chloride): chlorination of the aromatic ring; -117.8
- CCOc1ccncn1 + O[N+](=O)[O-] (nitric acid) → CCOc1ncncc1[N+](=O)[O-] + O (water): nitration of the aromatic ring with nitric acid; -93.2
- CCOc1ccnnn1 + ClCl (chlorine) → CCOc1nnncc1Cl + Cl (hydrogen chloride): chlorination of the aromatic ring; -110.6
- CCOc1ccns1 + ClCl (chlorine) → CCOc1sncc1Cl + Cl (hydrogen chloride): chlorination of the aromatic ring; -108.3
- CCOc1ccoc1 + ClCl (chlorine) → CCOc1cocc1Cl + Cl (hydrogen chloride): chlorination of the aromatic ring; -105.9